## Proton affinities (calculated, isolated molecules, 298.15 K, ±0.5 kcal/mol)

### NC(N)C(=O)OCO

| ion formed | atom | proton affinity (kcal/mol) |
| --- | --- | --- |
| NC([NH3+])C(=O)OCO | N | 217.6 |
| NC(N)C(=[OH+])OCO | O | 205.7 |

### CC(=O)C(Cl)CO

| ion formed | atom | proton affinity (kcal/mol) |
| --- | --- | --- |
| CC(=[OH+])C(Cl)CO | O | 198.2 |

### COCCC(C)N=O

| ion formed | atom | proton affinity (kcal/mol) |
| --- | --- | --- |
| C[OH+]CCC(C)N=O | O | 202.1 |